Molecules relaxed and distorted, calculated positions (Å). Atoms in the order of the SMILES, hydrogens last

## CP(C)COC(=S)CCc1ccccc1

Relaxed:
Positions:
C1 1.065 1.239 1.853
P2 2.742 0.622 1.441
C3 3.232 1.857 0.175
C4 2.287 -0.779 0.341
O5 1.383 -0.352 -0.697
C6 0.907 -1.266 -1.536
S7 1.288 -2.854 -1.530
C8 -0.088 -0.646 -2.477
C9 -1.526 -1.034 -2.089
C10 -1.890 -0.594 -0.697
C11 -2.287 0.719 -0.445
C12 -2.599 1.136 0.844
C13 -2.515 0.240 1.905
C14 -2.117 -1.071 1.667
C15 -1.806 -1.484 0.375
H16 0.451 1.388 0.966
H17 1.162 2.184 2.387
H18 0.564 0.530 2.511
H19 4.148 1.531 -0.317
H20 2.454 2.003 -0.572
H21 3.437 2.805 0.670
H22 3.178 -1.205 -0.119
H23 1.808 -1.569 0.921
H24 0.026 0.437 -2.446
H25 0.118 -1.001 -3.484
H26 -1.624 -2.116 -2.175
H27 -2.205 -0.578 -2.811
H28 -2.361 1.420 -1.268
H29 -2.913 2.156 1.018
H30 -2.762 0.560 2.907
H31 -2.054 -1.775 2.485
H32 -1.500 -2.505 0.192

6.740 eV higher:
Positions:
C1 1.144 1.275 1.915
P2 2.602 0.684 1.514
C3 3.181 1.813 0.137
C4 2.098 -0.650 0.385
O5 1.325 -0.410 -0.810
C6 0.969 -1.201 -1.605
S7 1.120 -2.860 -1.425
C8 -0.142 -0.855 -2.550
C9 -1.473 -1.006 -2.036
C10 -1.837 -0.462 -0.613
C11 -2.265 0.742 -0.455
C12 -2.562 1.144 0.739
C13 -2.408 0.270 1.974
C14 -2.142 -1.007 1.580
C15 -1.841 -1.511 0.486
H16 0.452 1.347 1.105
H17 1.116 2.264 2.311
H18 0.516 0.662 2.519
H19 4.146 1.462 -0.293
H20 2.485 1.992 -0.674
H21 3.449 2.756 0.641
H22 3.104 -1.116 -0.109
H23 1.908 -1.620 0.901
H24 -0.108 0.467 -2.567
H25 0.203 -1.069 -3.561
H26 -1.646 -2.177 -2.282
H27 -2.290 -0.535 -2.823
H28 -2.406 1.381 -1.361
H29 -2.919 2.171 0.968
H30 -2.792 0.637 2.901
H31 -2.042 -1.792 2.546
H32 -1.491 -2.484 0.132

## O=C(CO)O/N=C/c1ccc(Cl)cc1

8.103 eV higher:
Positions:
O1 -2.663 3.518 -1.229
C2 -2.061 2.344 -1.292
C3 -1.232 2.137 -2.485
O4 -1.463 2.995 -3.647
O5 -1.791 1.848 -0.160
N6 -0.967 0.886 -0.208
C7 -0.472 0.286 0.959
C8 0.318 -0.841 1.219
C9 0.625 -1.214 2.346
C10 1.449 -2.128 2.597
C11 2.035 -2.732 1.464
Cl12 3.222 -4.036 1.890
C13 2.050 -2.399 0.296
C14 0.989 -1.242 -0.015
H15 -0.095 2.168 -2.225
H16 -1.203 0.980 -2.790
H17 -2.093 3.621 -3.442
H18 -1.221 0.622 1.797
H19 -0.232 -1.033 3.141
H20 1.358 -2.776 3.615
H21 2.458 -2.709 -0.516
H22 0.866 -0.995 -0.923

Relaxed:
Positions:
O1 -2.734 3.471 -1.376
C2 -1.928 2.584 -1.334
C3 -1.117 2.160 -2.536
O4 -1.458 2.953 -3.637
O5 -1.740 1.938 -0.155
N6 -0.768 0.914 -0.250
C7 -0.632 0.368 0.896
C8 0.309 -0.732 1.091
C9 0.424 -1.294 2.362
C10 1.301 -2.346 2.597
C11 2.064 -2.830 1.545
Cl12 3.155 -4.140 1.821
C13 1.967 -2.282 0.269
C14 1.091 -1.234 0.045
H15 -0.057 2.257 -2.295
H16 -1.308 1.104 -2.735
H17 -2.138 3.566 -3.333
H18 -1.220 0.715 1.742
H19 -0.178 -0.909 3.174
H20 1.392 -2.786 3.578
H21 2.575 -2.678 -0.531
H22 1.003 -0.801 -0.940